## Enthalpies of isomers (computed, isolated molecules, 298.15 K)

### C6H9O2PS (±0.2 kcal/mol)

| isomer | ΔH relative to the lowest isomer listed (kcal/mol) |
| --- | --- |
| C[S@@](=O)[P@@H]Cc1ccco1 | 1.1 |
| C[S@@](=O)[P@H]Cc1ccco1 | 0.0 |

### C9H12F2 (±0.5 kcal/mol)

| isomer | ΔH relative to the lowest isomer listed (kcal/mol) |
| --- | --- |
| C=CC/C=C/[C@@H]1C[C@H]1C(F)F | 15.8 |
| C=CC[C@@H]1C[C@H]1/C=C/C(F)F | 15.1 |
| C=C(/C=C/C(F)F)C1CCC1 | 10.4 |
| CC/C=C/C=C/C=C/C(F)F | 0.0 |

### C9H13N2O2P (±0.2 kcal/mol)

| isomer | ΔH relative to the lowest isomer listed (kcal/mol) |
| --- | --- |
| COc1ccc(/C=N\O)c(P(C)C)n1 | 2.0 |
| COc1ccc(/C=N/O)c(P(C)C)n1 | 0.0 |

### C8H14NP (±0.5 kcal/mol)

| isomer | ΔH relative to the lowest isomer listed (kcal/mol) |
| --- | --- |
| C=CCC[C@@H](C#N)P(C)C | 0.1 |
| C=C(C)[C@@H](C#N)CP(C)C | 0.0 |

### C11H18 (±0.2 kcal/mol)

| isomer | ΔH relative to the lowest isomer listed (kcal/mol) |
| --- | --- |
| CC(C)/C(=C\C1CC1)C1CC1 | 1.6 |
| CC(C)/C(=C/C1CC1)C1CC1 | 0.0 |

### C9H16O2 (±0.2 kcal/mol)

| isomer | ΔH relative to the lowest isomer listed (kcal/mol) |
| --- | --- |
| CC(=O)C/C=C/[C@@H](O)C(C)C | 0.7 |
| CC(=O)C/C=C\[C@@H](O)C(C)C | 0.0 |